Isomers (computed, gas phase, 298.15 K, machine-learned potential, ±0.01 eV):

**C8H17N**

| isomer | enthalpy above the lowest of these (eV) |
| --- | --- |
| CC[C@@H]1CCCC[C@H]1N | 0.000 |
| CC[C@@H]1CCCC[C@@H]1N | 0.010 |

**C11H10N2O2**

| isomer | enthalpy above the lowest of these (eV) |
| --- | --- |
| N#Cc1ccc([C@@H]2NC(=O)[C@H]2CO)cc1 | 0.000 |
| N#Cc1ccc([C@@H]2NC(=O)[C@@H]2CO)cc1 | 0.073 |